Enthalpies of homolysis, calculated (gas phase, 298.15 K, some bonds left out, from a machine-learned potential, ±0.5 kcal/mol)

CC(N)c1snnc1S:

bond: radicals formed, enthalpy of homolysis (kcal/mol)
C-C: C[CH]N + Sc1[c]snn1, 104.7
C-H: [CH2]C(N)c1snnc1S + [H], 102.8
N-H: CC([NH])c1snnc1S + [H], 101.7
C-S: CC(N)c1[c]nns1 + [SH], 91.8
S-H: CC(N)c1snnc1[S] + [H], 80.3
C-H: C[C](N)c1snnc1S + [H], 77.7
C-C: [CH3] + N[CH]c1snnc1S, 68.7

CC(C=O)CC1CC1:

C-H: CC(C=O)CC1[CH]C1 + [H], 108.8
C-H: CC(C=O)C[C]1CC1 + [H], 106.4
C-H: [CH2]C(C=O)CC1CC1 + [H], 101.7
C-C: [CH2]C(C)C=O + [CH]1CC1, 98.6
C-H: CC([CH]C1CC1)C=O + [H], 96.4
C-H: CC([C]=O)CC1CC1 + [H], 88.9
C-H: C[C](C=O)CC1CC1 + [H], 86.0
C-C: C[CH]CC1CC1 + [CH]=O, 82.2
C-C: [CH3] + O=C[CH]CC1CC1, 79.6
C-C: C[CH]C=O + [CH2]C1CC1, 75.8

C=CC(SC)S(C)=O:

C-H: [CH]=CC(SC)S(C)=O + [H], 111.4
C-H: C=[C]C(SC)S(C)=O + [H], 108.0
C-H: [CH2]S(=O)C(C=C)SC + [H], 101.2
C-H: [CH2]SC(C=C)S(C)=O + [H], 94.9
C-C: [CH]=C + CS[CH]S(C)=O, 93.4
C-H: C=C[C](SC)S(C)=O + [H], 81.8
C-S: C=CC([S])S(C)=O + [CH3], 74.3
C-S: C=C[CH]S(C)=O + C[S], 58.6
C-S: C=CC(SC)[S]=O + [CH3], 55.0
C-S: C=C[CH]SC + C[S]=O, 35.5